**Geometry and vibrations (calculated, isolated molecules, Å, at the energy minimum)**

C#C[C@H]1C[C@@H](S)CC[C@H]1C(N)=O, C9H13NOS

25
C9H13NOS
C -0.210 3.269 -1.245
C -0.370 2.212 -0.684
C -0.590 0.932 -0.010
C -0.830 -0.209 -1.009
C -1.296 -1.453 -0.264
S -1.520 -2.870 -1.380
C -0.293 -1.864 0.809
C 0.012 -0.708 1.759
C 0.497 0.535 1.014
C 1.899 0.283 0.443
N 2.365 1.182 -0.455
O 2.577 -0.656 0.820
H -0.081 4.201 -1.737
H -1.508 1.058 0.573
H 0.092 -0.428 -1.552
H -1.576 0.097 -1.743
H -2.259 -1.246 0.209
H -2.450 -2.311 -2.163
H 0.634 -2.187 0.332
H -0.685 -2.714 1.370
H 0.771 -1.018 2.474
H -0.889 -0.443 2.319
H 0.610 1.360 1.723
H 1.810 1.948 -0.789
H 3.290 1.033 -0.816

Frequencies (harmonic, cm-1): 26, 71, 109, 141, 187, 203, 210, 246, 289, 322, 331, 353, 386, 406, 427, 502, 519, 538, 616, 646, 654, 660, 722, 770, 814, 845, 866, 919, 932, 956, 978, 1053, 1073, 1100, 1102, 1113, 1155, 1175, 1210, 1252, 1263, 1303, 1313, 1322, 1327, 1361, 1380, 1385, 1391, 1421, 1483, 1491, 1507, 1635, 1749, 2164, 2699, 3015, 3034, 3037, 3045, 3046, 3052, 3096, 3102, 3124, 3457, 3581, 3724
Zero-point energy: 129.2 kcal/mol
Entropy at 298.15 K (vibrations below 60 cm^-1 counted as 60): 457.3 J/(mol K)
Rotational constants (GHz): 1.102, 0.609, 0.481

C#C[C@H]1C[C@@H](S)CC[C@H]1Cc1ccccc1, C15H18S

34
C15H18S
C 0.582 0.576 -4.039
C -0.172 0.519 -3.099
C -1.073 0.431 -1.951
C -1.803 -0.921 -1.924
C -2.791 -0.977 -0.765
S -3.721 -2.537 -0.742
C -2.106 -0.688 0.566
C -1.367 0.647 0.520
C -0.349 0.719 -0.619
C 0.859 -0.203 -0.400
C 1.645 0.167 0.828
C 1.592 -0.614 1.982
C 2.304 -0.255 3.122
C 3.081 0.897 3.124
C 3.142 1.686 1.979
C 2.430 1.321 0.843
H 1.241 0.627 -4.870
H -1.834 1.209 -2.072
H -1.076 -1.731 -1.824
H -2.322 -1.078 -2.868
H -3.569 -0.225 -0.930
H -2.664 -3.328 -0.522
H -2.846 -0.686 1.366
H -1.409 -1.502 0.786
H -2.098 1.449 0.384
H -0.869 0.832 1.472
H 0.034 1.742 -0.673
H 0.538 -1.242 -0.319
H 1.502 -0.138 -1.280
H 0.991 -1.515 1.985
H 2.254 -0.876 4.006
H 3.638 1.177 4.007
H 3.748 2.581 1.970
H 2.487 1.935 -0.048

Frequencies (harmonic, cm-1): 22, 38, 67, 93, 111, 114, 186, 197, 204, 267, 279, 298, 348, 350, 386, 406, 411, 426, 498, 514, 540, 592, 628, 638, 649, 653, 712, 738, 751, 800, 828, 846, 859, 888, 907, 926, 933, 958, 967, 987, 1003, 1005, 1019, 1050, 1053, 1074, 1092, 1101, 1127, 1149, 1161, 1173, 1198, 1208, 1236, 1238, 1262, 1283, 1305, 1308, 1326, 1338, 1344, 1361, 1367, 1376, 1381, 1390, 1404, 1484, 1487, 1494, 1499, 1508, 1533, 1632, 1654, 2168, 2692, 3010, 3021, 3024, 3036, 3038, 3045, 3052, 3084, 3093, 3096, 3106, 3166, 3166, 3185, 3194, 3206, 3461
Zero-point energy: 180.8 kcal/mol
Entropy at 298.15 K (vibrations below 60 cm^-1 counted as 60): 516.7 J/(mol K)
Rotational constants (GHz): 0.731, 0.277, 0.218